Reaction thermochemistry (calculated, isolated molecules, 298.15 K, machine-learned potential, ±0.7 kcal/mol)

reaction	type	reaction enthalpy (kcal/mol)	Gibbs energy of reaction (kcal/mol)	log10 K
Nc1ccnnc1 + 2 O -> O=[N+]([O-])c1ccnnc1 + 3 [H][H]	reverse of the reduction of the nitro group with hydrogen	116.8	113.4	-83.1
O=[N+]([O-])c1ccnnc1[N+](=O)[O-] + O -> O=[N+]([O-])c1ccnnc1 + O[N+](=O)[O-]	reverse of the nitration of the aromatic ring with nitric acid	16.8	15.4	-11.3
O=[N+]([O-])c1cnncc1[N+](=O)[O-] + O -> O=[N+]([O-])c1ccnnc1 + O[N+](=O)[O-]	reverse of the nitration of the aromatic ring with nitric acid	15.4	13.6	-10.0
O=[N+]([O-])c1ccnnc1Cl + Cl -> O=[N+]([O-])c1ccnnc1 + ClCl	reverse of the chlorination of the aromatic ring	22.9	22.4	-16.4